**Enthalpies of homolysis (calculated, isolated molecules, 298.15 K, ±2 kJ/mol)**

FC1CCCC1Cl:

bond	radicals formed	enthalpy of homolysis (kJ/mol)
C-F	[F] + ClC1[CH]CCC1	463.3
C-H	FC1[CH]CCC1Cl + [H]	409.8
C-H	F[C]1CCCC1Cl + [H]	408.3
C-H	FC1C[CH]CC1Cl + [H]	408.2
C-H	FC1CC[CH]C1Cl + [H]	403.4
C-H	FC1CCC[C]1Cl + [H]	400.3
C-Cl	FC1[CH]CCC1 + [Cl]	347.3

COC(=O)c1cc([N+](=O)[O-])n[nH]1:

bond	radicals formed	enthalpy of homolysis (kJ/mol)
C-H	COC(=O)c1[c]c([N+](=O)[O-])n[nH]1 + [H]	518.2
N-H	COC(=O)C1=CC([N+](=O)[O-])=N[N]1 + [H]	491.4
C-C	CO[C]=O + O=[N+]([O-])c1c[c][nH]n1	480.3
C-O	C[O] + O=[C]c1cc([N+](=O)[O-])n[nH]1	432.0
C-H	[CH2]OC(=O)c1cc([N+](=O)[O-])n[nH]1 + [H]	418.6
C-O	[CH3] + [O]C(=O)c1cc([N+](=O)[O-])n[nH]1	386.8
C-N	COC(=O)c1c[c]n[nH]1 + O=[N+][O-]	307.7

CCOc1ncncc1NC(=O)c1cccc(S(C)(=O)=O)c1:

bond	radicals formed	enthalpy of homolysis (kJ/mol)
C-H	CCOc1ncncc1NC(=O)c1cc[c]c(S(C)(=O)=O)c1 + [H]	477.8
C-H	CCOc1ncncc1NC(=O)c1c[c]cc(S(C)(=O)=O)c1 + [H]	472.9
C-N	CCOc1[c]cncn1 + CS(=O)(=O)c1cccc(C([NH])=O)c1	471.2
C-H	CCOc1ncncc1NC(=O)c1[c]c(S(C)(=O)=O)ccc1 + [H]	469.1
C-H	CCOc1ncncc1NC(=O)c1[c]ccc(S(C)(=O)=O)c1 + [H]	468.6
C-H	CCOc1ncn[c]c1NC(=O)c1cccc(S(C)(=O)=O)c1 + [H]	458.0
C-H	CCOc1n[c]ncc1NC(=O)c1cccc(S(C)(=O)=O)c1 + [H]	456.3
C-O	CC[O] + CS(=O)(=O)c1cccc(C(=O)Nc2[c]ncnc2)c1	447.0
C-H	[CH2]S(=O)(=O)c1cccc(C(=O)Nc2cncnc2OCC)c1 + [H]	435.0
C-H	[CH2]COc1ncncc1NC(=O)c1cccc(S(C)(=O)=O)c1 + [H]	428.5
C-C	CCOc1ncncc1N[C]=O + CS(=O)(=O)c1c[c]ccc1	427.3
N-H	CCOc1ncncc1[N]C(=O)c1cccc(S(C)(=O)=O)c1 + [H]	409.2
C-H	C[CH]Oc1ncncc1NC(=O)c1cccc(S(C)(=O)=O)c1 + [H]	408.7
C-C	[CH3] + [CH2]Oc1ncncc1NC(=O)c1cccc(S(C)(=O)=O)c1	379.7
C-N	CCOc1ncncc1[NH] + CS(=O)(=O)c1cccc([C]=O)c1	353.1
C-S	CCOc1ncncc1NC(=O)c1c[c]ccc1 + C[S](=O)=O	346.4
C-O	[CH2]C + CS(=O)(=O)c1cccc(C(=O)Nc2cncnc2[O])c1	305.6
C-S	CCOc1ncncc1NC(=O)c1cccc([S](=O)=O)c1 + [CH3]	301.7